## Bond strengths, calculated (isolated molecules, 298.15 K, machine-learned potential, ±2 kJ/mol)

### COCC(=O)C(C)=O

bond	radicals formed	bond dissociation enthalpy (kJ/mol)
C-O	methyl radical, [CH3] + CC(=O)C(=O)C[O]	354
C-O	methoxy radical, C[O] + [CH2]C(=O)C(C)=O	316
C-C	[CH2]OC + CC(=O)[C]=O	325
C-C	COC[C]=O + acetyl radical, C[C]=O	302
C-C	COCC(=O)[C]=O + methyl radical, [CH3]	348
C-H	[CH2]OCC(=O)C(C)=O + hydrogen atom, [H]	407
C-H	CO[CH]C(=O)C(C)=O + hydrogen atom, [H]	340
C-H	[CH2]C(=O)C(=O)COC + hydrogen atom, [H]	398

### CC(=O)CC(=O)NCCO

bond	radicals formed	bond dissociation enthalpy (kJ/mol)
C-C	methyl radical, [CH3] + O=[C]CC(=O)NCCO	363
C-C	acetyl radical, C[C]=O + [CH2]C(=O)NCCO	340
C-C	[CH2]C(C)=O + O=[C]NCCO	352
C-N	CC(=O)C[C]=O + [NH]CCO	417
C-N	CC(=O)CC([NH])=O + [CH2]CO	421
C-C	[CH2]NC(=O)CC(C)=O + [CH2]O	344
C-O	[CH2]CNC(=O)CC(C)=O + hydroxyl radical, [OH]	407
C-H	[CH2]C(=O)CC(=O)NCCO + hydrogen atom, [H]	403
C-H	CC(=O)[CH]C(=O)NCCO + hydrogen atom, [H]	381
N-H	CC(=O)CC(=O)[N]CCO + hydrogen atom, [H]	462
C-H	CC(=O)CC(=O)N[CH]CO + hydrogen atom, [H]	392
C-H	CC(=O)CC(=O)NC[CH]O + hydrogen atom, [H]	388
O-H	CC(=O)CC(=O)NCC[O] + hydrogen atom, [H]	445

### N#CCC=CC(O)CCl

bond	radicals formed	bond dissociation enthalpy (kJ/mol)
C-C	[C]#N + [CH2]C=CC(O)CCl	445
C-C	[CH2]C#N + [CH]=CC(O)CCl	398
C-C	[CH]=CCC#N + O[CH]CCl	411
C-O	N#CCC=C[CH]CCl + hydroxyl radical, [OH]	349
C-C	N#CCC=C[CH]O + [CH2]Cl	302
C-Cl	[CH2]C(O)C=CCC#N + chlorine atom, [Cl]	363
C-H	N#C[CH]C=CC(O)CCl + hydrogen atom, [H]	341
C-H	N#CC[C]=CC(O)CCl + hydrogen atom, [H]	468
C-H	N#CCC=[C]C(O)CCl + hydrogen atom, [H]	469
C-H	N#CCC=C[C](O)CCl + hydrogen atom, [H]	337
O-H	N#CCC=CC([O])CCl + hydrogen atom, [H]	460
C-H	N#CCC=CC(O)[CH]Cl + hydrogen atom, [H]	417

### ClC1=CC2C=CCC1C2

bond	radicals formed	bond dissociation enthalpy (kJ/mol)
C-Cl	chlorine atom, [Cl] + [C]1=CC2C=CCC1C2	417
C-H	ClC1=[C]C2C=CCC1C2 + hydrogen atom, [H]	485
C-H	ClC1=C[C]2C=CCC1C2 + hydrogen atom, [H]	435
C-H	ClC1=CC2[C]=CCC1C2 + hydrogen atom, [H]	461
C-H	ClC1=CC2C=[C]CC1C2 + hydrogen atom, [H]	457
C-H	ClC1=CC2C=C[CH]C1C2 + hydrogen atom, [H]	354
C-H	ClC1=CC2C=CC[C]1C2 + hydrogen atom, [H]	432
C-H	ClC1=CC2[CH]C1CC=C2 + hydrogen atom, [H]	431